Enthalpies of homolysis (calculated, gas phase, 298.15 K, from a machine-learned potential, ±0.5 kcal/mol)

CCCC#CCC(C)C

bond	radicals formed	enthalpy of homolysis (kcal/mol)
C-C	[CH2]C#CCCC + C[CH]C	77.2
C-C	[CH2]C + [CH2]C#CCC(C)C	77.7
C-H	CC[CH]C#CCC(C)C + [H]	89.0
C-H	CCCC#C[CH]C(C)C + [H]	89.4
C-C	C[CH]CC#CCCC + [CH3]	90.0
C-C	[CH3] + [CH2]CC#CCC(C)C	90.7
C-H	CCCC#CC[C](C)C + [H]	97.9
C-H	C[CH]CC#CCC(C)C + [H]	99.8
C-H	[CH2]CCC#CCC(C)C + [H]	101.5
C-H	[CH2]C(C)CC#CCCC + [H]	101.8
C-C	[CH2]CC + [C]#CCC(C)C	124.5
C-C	[C]#CCCC + [CH2]C(C)C	125.0

CC(C)CNC(=O)OCC1CC1

bond	radicals formed	enthalpy of homolysis (kcal/mol)
C-C	C[CH]C + [CH2]NC(=O)OCC1CC1	82.5
C-O	CC(C)CNC([O])=O + [CH2]C1CC1	86.8
C-C	[CH3] + C[CH]CNC(=O)OCC1CC1	88.9
C-H	CC(C)[CH]NC(=O)OCC1CC1 + [H]	95.0
C-H	CC(C)CNC(=O)O[CH]C1CC1 + [H]	96.6
C-N	[CH2]C(C)C + [NH]C(=O)OCC1CC1	97.1
C-H	C[C](C)CNC(=O)OCC1CC1 + [H]	97.1
C-C	[CH2]OC(=O)NCC(C)C + [CH]1CC1	98.7
C-O	CC(C)CN[C]=O + [O]CC1CC1	99.2
C-N	CC(C)C[NH] + O=[C]OCC1CC1	101.5
C-H	[CH2]C(C)CNC(=O)OCC1CC1 + [H]	101.8
C-H	CC(C)CNC(=O)OC[C]1CC1 + [H]	107.2
N-H	CC(C)C[N]C(=O)OCC1CC1 + [H]	107.5
C-H	CC(C)CNC(=O)OCC1[CH]C1 + [H]	108.9

CN(C)CCc1nc(CN)ccc1F

bond	radicals formed	enthalpy of homolysis (kcal/mol)
C-C	[CH2]N(C)C + [CH2]c1nc(CN)ccc1F	71.0
C-N	[CH2]c1ccc(F)c(CCN(C)C)n1 + [NH2]	74.9
C-H	CN(C)CCc1nc([CH]N)ccc1F + [H]	77.6
C-N	[CH3] + C[N]CCc1nc(CN)ccc1F	78.7
C-N	C[N]C + [CH2]Cc1nc(CN)ccc1F	80.7
C-H	CN(C)C[CH]c1nc(CN)ccc1F + [H]	89.2
C-H	CN(C)[CH]Cc1nc(CN)ccc1F + [H]	91.8
C-H	[CH2]N(C)CCc1nc(CN)ccc1F + [H]	92.3
C-C	CN(C)CCc1n[c]ccc1F + [CH2]N	92.9
N-H	CN(C)CCc1nc(C[NH])ccc1F + [H]	100.1
C-C	[CH2]CN(C)C + NCc1ccc(F)[c]n1	101.0
C-H	CN(C)CCc1nc(CN)[c]cc1F + [H]	113.0
C-H	CN(C)CCc1nc(CN)c[c]c1F + [H]	114.3
C-F	CN(C)CCc1[c]ccc(CN)n1 + [F]	125.9

C#CC1CC(C(C)(C)C)C(=O)O1

bond	radicals formed	enthalpy of homolysis (kcal/mol)
C-C	C#CC1C[CH]C(=O)O1 + C[C](C)C	82.3
C-H	C#C[C]1CC(C(C)(C)C)C(=O)O1 + [H]	86.0
C-C	C#CC1CC([C](C)C)C(=O)O1 + [CH3]	86.8
C-H	C#CC1C[C](C(C)(C)C)C(=O)O1 + [H]	92.1
C-H	C#CC1[CH]C(C(C)(C)C)C(=O)O1 + [H]	99.8
C-H	C#CC1CC(C([CH2])(C)C)C(=O)O1 + [H]	101.9
C-C	[C]#C + CC(C)(C)C1C[CH]OC1=O	120.3
C-H	[C]#CC1CC(C(C)(C)C)C(=O)O1 + [H]	133.5

C=CC=CC=Cc1ccccc1

bond	radicals formed	enthalpy of homolysis (kcal/mol)
C-H	C=[C]C=CC=Cc1ccccc1 + [H]	93.7
C-H	C=CC=C[C]=Cc1ccccc1 + [H]	97.2
C-H	C=CC=[C]C=Cc1ccccc1 + [H]	99.4
C-H	C=C[C]=CC=Cc1ccccc1 + [H]	104.0
C-H	C=CC=CC=[C]c1ccccc1 + [H]	105.8
C-H	[CH]=CC=CC=Cc1ccccc1 + [H]	111.8
C-H	C=CC=CC=Cc1[c]cccc1 + [H]	111.9
C-H	C=CC=CC=Cc1c[c]ccc1 + [H]	112.5
C-H	C=CC=CC=Cc1cc[c]cc1 + [H]	112.9
C-C	[CH]=C + [CH]=CC=Cc1ccccc1	117.8
C-C	[CH]=CC=CC=C + [c]1ccccc1	118.2
C-C	[CH]=CC=C + [CH]=Cc1ccccc1	119.1

Clc1ncc(C2CC2)cn1

bond	radicals formed	enthalpy of homolysis (kcal/mol)
C-Cl	[Cl] + [c]1ncc(C2CC2)cn1	93.8
C-H	Clc1ncc([C]2CC2)cn1 + [H]	98.1
C-H	Clc1n[c]c(C2CC2)cn1 + [H]	106.2
C-H	Clc1ncc(C2[CH]C2)cn1 + [H]	108.6
C-C	Clc1nc[c]cn1 + [CH]1CC1	115.6

COC(=O)c1cc(C2CC2)nc([N+](=O)[O-])c1

bond	radicals formed	enthalpy of homolysis (kcal/mol)
C-N	COC(=O)c1c[c]nc(C2CC2)c1 + O=[N+][O-]	66.6
C-O	[CH3] + [O]C(=O)c1cc(C2CC2)nc([N+](=O)[O-])c1	90.0
C-H	[CH2]OC(=O)c1cc(C2CC2)nc([N+](=O)[O-])c1 + [H]	99.7
C-H	COC(=O)c1cc([C]2CC2)nc([N+](=O)[O-])c1 + [H]	101.6
C-O	C[O] + O=[C]c1cc(C2CC2)nc([N+](=O)[O-])c1	102.5
C-C	CO[C]=O + O=[N+]([O-])c1c[c]cc(C2CC2)n1	106.2
C-H	COC(=O)c1cc(C2[CH]C2)nc([N+](=O)[O-])c1 + [H]	109.2
C-C	COC(=O)c1c[c]nc([N+](=O)[O-])c1 + [CH]1CC1	114.3
C-H	COC(=O)c1[c]c(C2CC2)nc([N+](=O)[O-])c1 + [H]	116.2
C-H	COC(=O)c1[c]c([N+](=O)[O-])nc(C2CC2)c1 + [H]	116.9

FC(F)(F)c1cccnc1S

bond	radicals formed	enthalpy of homolysis (kcal/mol)
C-S	FC(F)(F)c1[c]nccc1 + [SH]	83.8
S-H	FC(F)(F)c1cccnc1[S] + [H]	88.4
C-C	F[C](F)F + Sc1[c]cccn1	108.1
C-H	FC(F)(F)c1cc[c]nc1S + [H]	108.2
C-H	FC(F)(F)c1[c]ccnc1S + [H]	113.6
C-H	FC(F)(F)c1c[c]cnc1S + [H]	114.8
C-F	[F] + F[C](F)c1cccnc1S	118.5